# Electron affinities of radicals (computed, isolated molecules, 298.15 K, machine-learned potential, ±0.5 kcal/mol)

radical: anion, electron affinity (kcal/mol)
C1CC2[N]NCC2N1: C1CC2[N-]NCC2N1, 5.4
C1CC2N[N]CC2N1: C1CC2N[N-]CC2N1, 8.5
NC1CN([O])CCO1: NC1CN([O-])CCO1, 21.1
C1CC2NNCC2[N]1: C1CC2NNCC2[N-]1, 25.1
[NH]C1CN(O)CCO1: [NH-]C1CN(O)CCO1, 32.5
SC1[N]C1C1CC1: SC1[N-]C1C1CC1, 38.5
[O]N=Cc1ccsc1: [O-]N=Cc1ccsc1, 43.2
[S]C1NC1C1CC1: [S-]C1NC1C1CC1, 52.3